Reaction enthalpies from bond strengths, computed (isolated molecules, 298.15 K, bond dissociation enthalpies in kJ/mol, ±2 kJ/mol)

CC(=O)CN=CC#N + ClCl → N#CC=NCCl + CC(=O)Cl: ΔH -105 kJ/mol
  broken: C-C in CC(=O)CN=CC#N 276, Cl-Cl in ClCl 242
  formed: C-Cl in N#CC=NCCl 271, C-Cl in CC(=O)Cl 352